Electron affinities of radicals, computed (isolated molecules, 298.15 K, ±2 kJ/mol):

radical	anion	electron affinity (kJ/mol)
CSc1ccnc([O])n1	CSc1ccnc([O-])n1	319
[C]#CCC#CC[N+](=O)[O-]	[C-]#CCC#CC[N+](=O)[O-]	322